**Calculated geometry and vibrations (gas phase, Å, at the energy minimum)**

NC(=O)[C@H]1CC[C@]2(Oc3ccccc3)OCC[C@H]12, C14H17NO3:

Vibrational wavenumbers, cm⁻¹: 13, 26, 43, 64, 96, 132, 148, 159, 187, 208, 240, 270, 316, 331, 405, 419, 426, 449, 519, 529, 582, 592, 616, 618, 645, 656, 704, 713, 755, 768, 798, 838, 842, 850, 892, 900, 912, 963, 970, 979, 981, 994, 997, 1009, 1018, 1047, 1053, 1078, 1092, 1102, 1111, 1118, 1169, 1170, 1190, 1195, 1214, 1224, 1241, 1262, 1274, 1279, 1288, 1316, 1324, 1328, 1341, 1350, 1359, 1365, 1392, 1441, 1487, 1491, 1501, 1506, 1526, 1530, 1626, 1635, 1650, 1765, 3024, 3047, 3058, 3059, 3072, 3107, 3112, 3124, 3135, 3136, 3182, 3189, 3203, 3210, 3234, 3608, 3752
Zero-point energy: 771 kJ/mol
Entropy at 298.15 K (vibrations below 60 cm^-1 counted as 60): 530.1 J/(mol K)
Rotational constants (GHz): 0.998, 0.231, 0.218

35
NC(=O)[C@H]1CC[C@]2(Oc3ccccc3)OCC[C@H]12
N 1.661 -3.459 -3.014
C 1.895 -2.475 -2.106
O 3.018 -2.096 -1.834
C 0.664 -1.893 -1.443
C 0.581 -2.249 0.047
C -0.466 -1.270 0.584
C -0.249 -0.001 -0.246
O 0.396 1.045 0.464
C -0.186 1.568 1.588
C -1.514 1.375 1.963
C -1.979 1.969 3.135
C -1.147 2.752 3.922
C 0.175 2.945 3.531
C 0.656 2.355 2.372
O -1.444 0.437 -0.840
C -1.064 1.172 -2.006
C 0.066 0.351 -2.630
C 0.680 -0.364 -1.420
H 0.737 -3.796 -3.198
H 2.448 -3.920 -3.433
H -0.242 -2.240 -1.948
H 1.554 -2.054 0.500
H 0.323 -3.292 0.225
H -0.366 -1.082 1.650
H -1.473 -1.639 0.393
H -2.179 0.792 1.347
H -3.010 1.817 3.423
H -1.522 3.209 4.827
H 0.837 3.551 4.133
H 1.681 2.487 2.056
H -0.719 2.167 -1.716
H -1.947 1.266 -2.631
H -0.338 -0.372 -3.339
H 0.782 0.978 -3.156
H 1.693 -0.033 -1.201

NC(=O)[C@H]1CC[C@]2(Oc3ccccc3)OCC[C@@H]12, C14H17NO3:

Vibrational wavenumbers, cm⁻¹: 32, 44, 56, 86, 114, 117, 143, 190, 202, 262, 284, 296, 314, 348, 411, 420, 448, 493, 495, 525, 557, 590, 609, 628, 634, 651, 706, 710, 757, 774, 791, 807, 844, 854, 857, 895, 928, 939, 953, 960, 989, 993, 1001, 1002, 1019, 1044, 1047, 1059, 1085, 1097, 1103, 1158, 1168, 1170, 1187, 1196, 1220, 1227, 1241, 1256, 1266, 1288, 1294, 1302, 1315, 1320, 1352, 1354, 1365, 1387, 1390, 1426, 1490, 1494, 1503, 1511, 1529, 1530, 1629, 1636, 1647, 1764, 3034, 3059, 3064, 3075, 3077, 3083, 3111, 3128, 3139, 3142, 3181, 3189, 3202, 3208, 3219, 3604, 3741
Zero-point energy: 772 kJ/mol
Entropy at 298.15 K (vibrations below 60 cm^-1 counted as 60): 520.1 J/(mol K)
Rotational constants (GHz): 0.665, 0.371, 0.294

35
NC(=O)[C@H]1CC[C@]2(Oc3ccccc3)OCC[C@@H]12
N -3.092 -0.611 1.627
C -2.223 0.411 1.383
O -1.628 0.968 2.284
C -2.165 0.849 -0.077
C -1.130 1.993 -0.309
C -0.036 1.460 -1.273
C -0.207 -0.033 -1.117
O 0.237 -0.459 0.172
C 1.519 -0.153 0.562
C 1.683 0.225 1.891
C 2.959 0.500 2.369
C 4.062 0.412 1.526
C 3.882 0.043 0.198
C 2.613 -0.249 -0.294
O 0.234 -0.901 -2.112
C -0.623 -2.068 -2.039
C -1.801 -1.729 -1.089
C -1.708 -0.210 -1.091
H -3.444 -1.175 0.878
H -3.104 -0.992 2.556
H -3.176 1.185 -0.318
H -0.700 2.260 0.654
H -1.611 2.879 -0.717
H -0.241 1.726 -2.309
H 0.956 1.818 -1.012
H 0.806 0.312 2.517
H 3.088 0.794 3.401
H 5.052 0.631 1.899
H 4.734 -0.028 -0.464
H 2.468 -0.552 -1.320
H -0.962 -2.275 -3.053
H -0.042 -2.913 -1.677
H -1.612 -2.138 -0.100
H -2.742 -2.120 -1.472
H -2.047 0.137 -2.071

NC(=O)[C@H]1CC[C@@]2(Oc3ccccc3)OCC[C@H]12, C14H17NO3:

Vibrational wavenumbers, cm⁻¹: 22, 28, 49, 63, 96, 115, 145, 154, 172, 197, 235, 260, 306, 352, 378, 414, 421, 489, 518, 524, 588, 600, 616, 621, 635, 668, 705, 726, 763, 767, 779, 791, 839, 843, 895, 912, 913, 944, 951, 958, 981, 990, 998, 999, 1018, 1028, 1048, 1077, 1086, 1097, 1102, 1165, 1170, 1172, 1192, 1199, 1219, 1226, 1241, 1256, 1273, 1289, 1293, 1308, 1312, 1324, 1352, 1353, 1361, 1390, 1407, 1446, 1486, 1491, 1500, 1507, 1528, 1531, 1626, 1635, 1649, 1762, 3046, 3069, 3075, 3080, 3083, 3086, 3117, 3127, 3140, 3146, 3182, 3189, 3200, 3210, 3230, 3610, 3755
Zero-point energy: 771 kJ/mol
Entropy at 298.15 K (vibrations below 60 cm^-1 counted as 60): 533.2 J/(mol K)
Rotational constants (GHz): 0.864, 0.259, 0.235

35
NC(=O)[C@H]1CC[C@@]2(Oc3ccccc3)OCC[C@H]12
N -4.189 -0.430 -1.500
C -3.272 0.570 -1.451
O -3.542 1.714 -1.767
C -1.896 0.173 -0.960
C -0.772 0.584 -1.971
C 0.366 1.272 -1.160
C 0.014 0.871 0.257
O 0.326 -0.515 0.462
C 1.632 -0.918 0.416
C 1.831 -2.283 0.217
C 3.118 -2.799 0.173
C 4.218 -1.960 0.321
C 4.012 -0.601 0.520
C 2.726 -0.068 0.575
O 0.421 1.631 1.346
C -0.577 1.417 2.384
C -1.784 0.693 1.734
C -1.492 0.965 0.272
H -3.961 -1.366 -1.230
H -5.123 -0.211 -1.795
H -1.848 -0.897 -0.758
H -1.179 1.270 -2.711
H -0.400 -0.296 -2.491
H 0.313 2.356 -1.245
H 1.353 0.944 -1.474
H 0.966 -2.921 0.100
H 3.260 -3.860 0.018
H 5.220 -2.360 0.284
H 4.857 0.061 0.644
H 2.578 0.984 0.757
H -0.845 2.401 2.764
H -0.128 0.833 3.184
H -1.758 -0.372 1.952
H -2.729 1.107 2.078
H -1.717 2.013 0.055

NC(=O)[C@H]1CC[C@@]2(Oc3ccccc3)OCC[C@@H]12, C14H17NO3:

Vibrational wavenumbers, cm⁻¹: 28, 33, 51, 62, 110, 138, 149, 159, 185, 213, 242, 274, 329, 354, 405, 420, 424, 451, 518, 542, 570, 585, 609, 618, 635, 642, 701, 714, 762, 775, 798, 821, 835, 846, 886, 911, 920, 949, 958, 984, 991, 999, 1006, 1017, 1020, 1046, 1056, 1071, 1081, 1094, 1100, 1131, 1154, 1170, 1189, 1193, 1214, 1233, 1247, 1258, 1262, 1286, 1287, 1310, 1323, 1327, 1342, 1350, 1356, 1384, 1390, 1431, 1483, 1490, 1498, 1511, 1527, 1530, 1627, 1636, 1649, 1764, 3030, 3031, 3059, 3070, 3073, 3097, 3123, 3126, 3135, 3139, 3182, 3189, 3202, 3210, 3235, 3607, 3748
Zero-point energy: 771 kJ/mol
Entropy at 298.15 K (vibrations below 60 cm^-1 counted as 60): 527.8 J/(mol K)
Rotational constants (GHz): 1.085, 0.225, 0.216

35
NC(=O)[C@H]1CC[C@@]2(Oc3ccccc3)OCC[C@@H]12
N 0.422 2.274 -3.958
C 0.331 0.954 -3.636
O 0.739 0.081 -4.377
C -0.252 0.673 -2.268
C -0.791 -0.745 -2.100
C -0.950 -0.873 -0.586
C 0.294 -0.175 -0.040
O 0.066 0.599 1.127
C -0.539 0.011 2.210
C -0.451 -1.344 2.521
C -1.092 -1.820 3.661
C -1.800 -0.965 4.496
C -1.869 0.389 4.182
C -1.245 0.876 3.043
O 1.324 -1.112 0.146
C 2.553 -0.473 -0.204
C 2.200 0.301 -1.462
C 0.789 0.805 -1.136
H 0.000 2.983 -3.390
H 0.783 2.519 -4.861
H -1.058 1.386 -2.073
H -0.053 -1.454 -2.474
H -1.718 -0.911 -2.645
H -1.021 -1.902 -0.243
H -1.833 -0.331 -0.246
H 0.123 -2.009 1.896
H -1.024 -2.873 3.899
H -2.288 -1.346 5.381
H -2.414 1.068 4.822
H -1.294 1.924 2.781
H 2.872 0.190 0.604
H 3.296 -1.252 -0.348
H 2.894 1.112 -1.675
H 2.182 -0.372 -2.318
H 0.823 1.813 -0.728

NC(=O)[C@H]1CC[C@]23CCN[C@H]2N(/C=N/O)CS[C@@H]3C1, C12H20N4O2S:

Vibrational wavenumbers, cm⁻¹: 24, 37, 59, 66, 101, 130, 147, 163, 170, 181, 196, 207, 229, 243, 287, 300, 312, 337, 366, 384, 392, 422, 429, 484, 507, 533, 574, 592, 620, 642, 668, 697, 733, 756, 768, 799, 820, 849, 866, 910, 912, 937, 950, 961, 969, 975, 978, 995, 1014, 1038, 1054, 1065, 1086, 1101, 1128, 1143, 1150, 1166, 1185, 1210, 1223, 1234, 1235, 1257, 1275, 1277, 1296, 1304, 1308, 1319, 1326, 1336, 1339, 1347, 1374, 1381, 1385, 1394, 1403, 1437, 1454, 1476, 1487, 1489, 1501, 1505, 1509, 1534, 1626, 1683, 1761, 2988, 3011, 3015, 3024, 3033, 3039, 3042, 3057, 3064, 3081, 3088, 3092, 3098, 3103, 3114, 3162, 3575, 3608, 3752, 3858
Zero-point energy: 869 kJ/mol
Entropy at 298.15 K (vibrations below 60 cm^-1 counted as 60): 573.4 J/(mol K)
Rotational constants (GHz): 0.792, 0.196, 0.172

39
NC(=O)[C@H]1CC[C@]23CCN[C@H]2N(/C=N/O)CS[C@@H]3C1
N -2.506 -4.282 -1.547
C -2.501 -2.928 -1.660
O -3.404 -2.320 -2.205
C -1.297 -2.221 -1.071
C -0.573 -1.430 -2.161
C 0.604 -0.669 -1.567
C 0.183 0.299 -0.457
C -0.599 1.515 -1.028
C 0.262 2.739 -0.708
N 1.591 2.145 -0.605
C 1.459 0.937 0.152
N 1.277 1.131 1.613
C 1.765 2.258 2.218
N 2.180 2.243 3.431
O 2.481 3.574 3.821
C 1.330 -0.070 2.425
S 0.459 -1.453 1.627
C -0.644 -0.425 0.612
C -1.771 -1.263 0.021
H -3.297 -4.788 -1.901
H -1.780 -4.774 -1.065
H -0.607 -2.954 -0.642
H -1.293 -0.750 -2.620
H -0.224 -2.103 -2.946
H 1.314 -1.388 -1.151
H 1.129 -0.103 -2.338
H -0.716 1.410 -2.105
H -1.595 1.600 -0.595
H 0.243 3.486 -1.498
H -0.072 3.213 0.222
H 2.328 2.764 -0.305
H 2.337 0.301 0.002
H 1.735 3.183 1.653
H 2.825 3.449 4.706
H 0.878 0.159 3.387
H 2.359 -0.398 2.604
H -1.078 0.313 1.288
H -2.508 -0.594 -0.430
H -2.276 -1.807 0.822

NC(=O)[C@H]1CC[C@H]2C[C@H](F)S[C@H]2C1, C9H14FNOS:

Vibrational wavenumbers, cm⁻¹: 24, 54, 113, 122, 155, 173, 183, 269, 289, 334, 351, 376, 384, 419, 500, 528, 588, 598, 625, 647, 749, 760, 777, 808, 845, 877, 909, 936, 953, 963, 1012, 1021, 1041, 1074, 1091, 1114, 1120, 1140, 1170, 1181, 1219, 1236, 1267, 1272, 1296, 1315, 1323, 1350, 1357, 1363, 1374, 1377, 1389, 1408, 1435, 1478, 1493, 1497, 1509, 1626, 1763, 3014, 3024, 3046, 3047, 3050, 3062, 3065, 3073, 3095, 3100, 3115, 3119, 3610, 3755
Zero-point energy: 597 kJ/mol
Entropy at 298.15 K (vibrations below 60 cm^-1 counted as 60): 461.3 J/(mol K)
Rotational constants (GHz): 1.555, 0.390, 0.356

27
NC(=O)[C@H]1CC[C@H]2C[C@H](F)S[C@H]2C1
N 1.481 0.263 -3.590
C 1.176 0.823 -2.390
O 1.250 2.022 -2.198
C 0.731 -0.136 -1.305
C 1.586 0.059 -0.054
C 1.128 -0.872 1.062
C -0.356 -0.735 1.397
C -0.744 0.537 2.145
C -2.252 0.489 2.274
F -2.588 -0.333 3.347
S -2.886 -0.200 0.731
C -1.245 -0.758 0.150
C -0.736 0.147 -0.969
H 1.372 -0.717 -3.758
H 1.725 0.870 -4.351
H 0.835 -1.169 -1.655
H 2.636 -0.127 -0.283
H 1.508 1.105 0.245
H 1.320 -1.905 0.759
H 1.719 -0.699 1.963
H -0.649 -1.576 2.029
H -0.295 0.591 3.136
H -0.458 1.429 1.586
H -2.721 1.451 2.466
H -1.354 -1.780 -0.218
H -1.368 0.025 -1.850
H -0.815 1.193 -0.670